**Conformers, computed (gas phase, atoms numbered as in the SMILES, hydrogens last, from a machine-learned potential, ±0.004 eV)**

CCO[C@H]1C[C@H]2CC[C@@H](C)CO[C@H]2CC[C@@H]1C(=O)CN

{"conformer": "1", "shape": "C1-C2-O3-C4 -70°; C2-O3-C4-C5 107°; C15-C16-C17-O18 -62°; C16-C17-C19-N20 -180°; C17-C19-N20-H48 55°", "relative_energy_ev": 0.000}
{"conformer": "2", "shape": "C1-C2-O3-C4 -178°; C2-O3-C4-C5 91°; C15-C16-C17-O18 -50°; C16-C17-C19-N20 174°; C17-C19-N20-H48 47°", "relative_energy_ev": 0.001}
{"conformer": "3", "shape": "C1-C2-O3-C4 -177°; C2-O3-C4-C5 85°; C15-C16-C17-O18 -49°; C16-C17-C19-N20 15°; C17-C19-N20-H48 -177°; hydrogen bond N20-H···O3 2.28 Å", "relative_energy_ev": 0.002}
{"conformer": "4", "shape": "C1-C2-O3-C4 -72°; C2-O3-C4-C5 115°; C15-C16-C17-O18 -55°; C16-C17-C19-N20 179°; C17-C19-N20-H48 56°", "relative_energy_ev": 0.054}
{"conformer": "5", "shape": "C1-C2-O3-C4 -70°; C2-O3-C4-C5 107°; C15-C16-C17-O18 -66°; C16-C17-C19-N20 -53°; C17-C19-N20-H48 -79°", "relative_energy_ev": 0.089}

CCO[C@H]1C[C@@H]2CC[C@H](C)CO[C@H]2CC[C@@H]1C(=O)CN

{"conformer": "1", "shape": "C1-C2-O3-C4 84°; C2-O3-C4-C5 87°; C15-C16-C17-O18 -67°; C16-C17-C19-N20 -179°; C17-C19-N20-H48 -56°", "relative_energy_ev": 0.000}
{"conformer": "2", "shape": "C1-C2-O3-C4 -169°; C2-O3-C4-C5 166°; C15-C16-C17-O18 -88°; C16-C17-C19-N20 -174°; C17-C19-N20-H48 -54°", "relative_energy_ev": 0.029}
{"conformer": "3", "shape": "C1-C2-O3-C4 -171°; C2-O3-C4-C5 164°; C15-C16-C17-O18 -89°; C16-C17-C19-N20 -163°; C17-C19-N20-H48 -25°", "relative_energy_ev": 0.047}
{"conformer": "4", "shape": "C1-C2-O3-C4 177°; C2-O3-C4-C5 81°; C15-C16-C17-O18 -26°; C16-C17-C19-N20 -29°; C17-C19-N20-H48 78°; hydrogen bond N20-H···O3 2.23 Å", "relative_energy_ev": 0.048}
{"conformer": "5", "shape": "C1-C2-O3-C4 -67°; C2-O3-C4-C5 167°; C15-C16-C17-O18 -87°; C16-C17-C19-N20 -172°; C17-C19-N20-H48 -50°", "relative_energy_ev": 0.069}